**Bonds broken and formed (calculated, gas phase, 298.15 K, bond dissociation enthalpies in kJ/mol, machine-learned potential, ±2 kJ/mol)**

CC(C)CC(O)CS + hydrogen bromide (Br) → CC(C)CC(O)Br + methanethiol (CS); broken C-C in CC(C)CC(O)CS 345.0, Br-H in hydrogen bromide (Br) 364.7; formed C-Br in CC(C)CC(O)Br 292.9, C-H in methanethiol (CS) 396.7; ΔH 709.7 - 689.6 = 20.1 kJ/mol

CC(O)CC(=O)OO + chloromethane (CCl) → CCC(O)CC(=O)OO + hydrogen chloride (Cl); broken C-H in CC(O)CC(=O)OO 431.4, C-Cl in chloromethane (CCl) 349.7; formed C-C in CCC(O)CC(=O)OO 381.3, H-Cl in hydrogen chloride (Cl) 431.1; ΔH 781.1 - 812.4 = -31.3 kJ/mol

CCC(O)CC(=O)O + hydrogen sulfide (S) → O=C(O)CC(O)CS + methane (C); broken C-C in CCC(O)CC(=O)O 380.6, S-H in hydrogen sulfide (S) 380.5; formed C-S in O=C(O)CC(O)CS 315.5, C-H in methane (C) 438.0; ΔH 761.1 - 753.5 = 7.6 kJ/mol

CCC(O)CC(=O)OC + hydrogen ([H][H]) → methane (C) + CCC(O)CC(=O)O; broken C-O in CCC(O)CC(=O)OC 370.7, H-H in hydrogen ([H][H]) 435.4; formed C-H in methane (C) 438.0, O-H in CCC(O)CC(=O)O 465.4; ΔH 806.1 - 903.4 = -97.3 kJ/mol